## Tautomeric equilibria (computed, gas phase, 298.15 K, ±1.9 kJ/mol)

tautomer A: tautomer B; ΔH (A to B) (kJ/mol); ΔG (A to B) (kJ/mol)
CC=C1C=CC(C=O)C=N1: CCc1ccc(C=O)cn1; -126; -124
CC=c1ccc(=CO)cn1: CCc1ccc(C=O)cn1; -106; -106
COc1ccc(C=C(O)CBr)cc1: COc1ccc(CC(=O)CBr)cc1; -26; -27
COc1ccc(CC(O)=CBr)cc1: COc1ccc(CC(=O)CBr)cc1; -30; -32
CC(F)CC(=N)O: CC(F)CC(N)=O; -52; -52
CC(F)C=C(N)O: CC(F)CC(N)=O; -91; -91